# Conformers, computed (gas phase, atoms numbered as in the SMILES, hydrogens last, ±0.4 kJ/mol)

## Fc1ccc(/C=C/[C@@H]2C[C@H]2Cl)cc1

| conformer | shape | energy above the lowest (kJ/mol) |
| --- | --- | --- |
| 1 | C4-C5-C6-C7 170°; C6-C7-C8-C9 -16° | 0.0 |
| 2 | C4-C5-C6-C7 -173°; C6-C7-C8-C9 95° | 2.6 |

## Fc1ccc(/C=C\[C@@H]2C[C@H]2Cl)cc1

| conformer | shape | energy above the lowest (kJ/mol) |
| --- | --- | --- |
| 1 | C4-C5-C6-C7 146°; C6-C7-C8-C9 -170° | 0.0 |
| 2 | C4-C5-C6-C7 33°; C6-C7-C8-C9 116° | 3.5 |
| 3 | C4-C5-C6-C7 147°; C6-C7-C8-C9 -45° | 6.1 |

## C/N=C(/C[C@@H]1CO1)C(N)=O

| conformer | shape | energy above the lowest (kJ/mol) |
| --- | --- | --- |
| 1 | N2-C3-C4-C5 83°; C3-C4-C5-C6 145°; N2-C3-C8-N9 -139°; C3-C8-N9-H19 4°; hydrogen bond N9-H···O7 1.95 Å | 0.0 |
| 2 | N2-C3-C4-C5 -133°; C3-C4-C5-C6 123°; N2-C3-C8-N9 91°; C3-C8-N9-H19 14°; hydrogen bond N9-H···O7 2.28 Å | 9.3 |
| 3 | N2-C3-C4-C5 -120°; C3-C4-C5-C6 -88°; N2-C3-C8-N9 67°; C3-C8-N9-H19 -6° | 14.6 |
| 4 | N2-C3-C4-C5 -94°; C3-C4-C5-C6 -94°; N2-C3-C8-N9 -79°; C3-C8-N9-H19 179° | 15.6 |
| 5 | N2-C3-C4-C5 -3°; C3-C4-C5-C6 -96°; N2-C3-C8-N9 -75°; C3-C8-N9-H19 178° | 15.6 |

## C/N=C(\C[C@@H]1CO1)C(N)=O

| conformer | shape | energy above the lowest (kJ/mol) |
| --- | --- | --- |
| 1 | N2-C3-C4-C5 -98°; C3-C4-C5-C6 144°; N2-C3-C8-N9 -2°; C3-C8-N9-H19 177° | 0.0 |
| 2 | N2-C3-C4-C5 -86°; C3-C4-C5-C6 -91°; N2-C3-C8-N9 -2°; C3-C8-N9-H19 2° | 2.6 |
| 3 | N2-C3-C4-C5 110°; C3-C4-C5-C6 -91°; N2-C3-C8-N9 0°; C3-C8-N9-H19 -180° | 6.4 |

## CS/C=C/CC(N)=O

| conformer | shape | energy above the lowest (kJ/mol) |
| --- | --- | --- |
| 1 | C1-S2-C3-C4 150°; C3-C4-C5-C6 -107°; C4-C5-C6-N7 29°; C5-C6-N7-H16 178° | 0.0 |
| 2 | C1-S2-C3-C4 -145°; C3-C4-C5-C6 7°; C4-C5-C6-N7 97°; C5-C6-N7-H16 -11° | 7.0 |
| 3 | C1-S2-C3-C4 145°; C3-C4-C5-C6 114°; C4-C5-C6-N7 86°; C5-C6-N7-H16 -4° | 7.6 |

17
CS/C=C/CC(N)=O conformer 1, 0.0 kJ/mol
C -3.248 0.720 1.136
S -2.165 1.069 -0.261
C -0.800 0.066 0.172
C 0.013 -0.502 -0.725
C 1.262 -1.234 -0.349
C 2.563 -0.504 -0.663
N 2.487 0.851 -0.654
O 3.600 -1.104 -0.867
H -2.741 0.940 2.073
H -4.110 1.376 1.038
H -3.580 -0.314 1.122
H -0.600 -0.028 1.235
H -0.216 -0.409 -1.781
H 1.329 -2.194 -0.857
H 1.272 -1.432 0.725
H 3.322 1.377 -0.830
H 1.614 1.322 -0.513

17
CS/C=C/CC(N)=O conformer 2, 7.0 kJ/mol
C -0.413 -3.303 0.186
S 0.660 -2.202 1.125
C 0.315 -0.694 0.306
C 1.244 0.246 0.120
C 0.988 1.611 -0.461
C -0.485 1.888 -0.667
N -1.089 2.589 0.333
O -1.092 1.508 -1.649
H -0.348 -4.281 0.655
H -0.087 -3.376 -0.848
H -1.444 -2.957 0.229
H -0.715 -0.542 0.003
H 2.269 0.035 0.402
H 1.476 1.693 -1.433
H 1.431 2.368 0.189
H -0.620 2.748 1.204
H -2.089 2.669 0.305

17
CS/C=C/CC(N)=O conformer 3, 7.6 kJ/mol
C -3.074 -1.607 0.786
S -1.599 -1.270 1.765
C -0.452 -1.006 0.470
C 0.545 -0.122 0.549
C 1.588 0.031 -0.519
C 1.473 1.392 -1.185
N 2.137 2.400 -0.555
O 0.825 1.570 -2.195
H -2.897 -2.439 0.108
H -3.380 -0.727 0.227
H -3.859 -1.882 1.486
H -0.552 -1.651 -0.397
H 0.610 0.529 1.414
H 1.449 -0.719 -1.294
H 2.587 -0.091 -0.093
H 2.606 2.255 0.317
H 1.996 3.337 -0.884

## CS/C=C\CC(N)=O

| conformer | shape | energy above the lowest (kJ/mol) |
| --- | --- | --- |
| 1 | C1-S2-C3-C4 -177°; C3-C4-C5-C6 98°; C4-C5-C6-N7 -76°; C5-C6-N7-H16 12° | 0.0 |
| 2 | C1-S2-C3-C4 167°; C3-C4-C5-C6 -97°; C4-C5-C6-N7 79°; C5-C6-N7-H16 -170° | 0.1 |
| 3 | C1-S2-C3-C4 -160°; C3-C4-C5-C6 -94°; C4-C5-C6-N7 29°; C5-C6-N7-H16 4° | 0.6 |

17
CS/C=C\CC(N)=O conformer 1, 0.0 kJ/mol
C -2.487 1.665 -0.894
S -1.600 0.207 -0.318
C -0.325 0.984 0.603
C 0.668 0.319 1.200
C 0.840 -1.170 1.147
C 1.854 -1.562 0.079
N 1.389 -1.485 -1.198
O 2.984 -1.919 0.349
H -1.858 2.271 -1.540
H -2.840 2.251 -0.049
H -3.342 1.306 -1.460
H -0.385 2.064 0.658
H 1.420 0.889 1.729
H 1.219 -1.548 2.093
H -0.115 -1.655 0.935
H 0.518 -1.024 -1.398
H 2.060 -1.592 -1.937

17
CS/C=C\CC(N)=O conformer 2, 0.1 kJ/mol
C 2.675 -1.138 0.958
S 1.269 -1.086 -0.166
C -0.013 -0.763 0.989
C -1.246 -0.387 0.641
C -1.692 -0.138 -0.772
C -1.617 1.349 -1.093
N -0.367 1.799 -1.388
O -2.595 2.070 -1.086
H 3.549 -1.364 0.353
H 2.815 -0.178 1.447
H 2.541 -1.923 1.697
H 0.254 -0.904 2.028
H -1.969 -0.213 1.427
H -2.727 -0.439 -0.906
H -1.071 -0.697 -1.473
H -0.242 2.794 -1.449
H 0.435 1.220 -1.205

17
CS/C=C\CC(N)=O conformer 3, 0.6 kJ/mol
C 0.455 3.164 0.116
S 0.570 1.457 -0.449
C -0.382 0.676 0.796
C -0.313 -0.630 1.081
C 0.625 -1.596 0.429
C 0.071 -2.365 -0.766
N -0.883 -1.725 -1.488
O 0.487 -3.469 -1.058
H 0.963 3.773 -0.627
H 0.948 3.286 1.077
H -0.584 3.476 0.181
H -1.093 1.315 1.306
H -0.998 -1.019 1.824
H 0.967 -2.348 1.135
H 1.507 -1.063 0.063
H -1.157 -0.785 -1.274
H -1.184 -2.149 -2.346